Calculated bond strengths of COC(=O)C1CCC(=O)C(C(C)(C)C)C1 (gas phase, 298.15 K, from a machine-learned potential, ±0.6 kcal/mol)

bond	radicals formed	bond dissociation enthalpy (kcal/mol)
C-O	methyl radical, [CH3] + CC(C)(C)C1CC(C([O])=O)CCC1=O	87.6
C-O	methoxy radical, C[O] + CC(C)(C)C1CC([C]=O)CCC1=O	100.5
C-C	CO[C]=O + CC(C)(C)C1C[CH]CCC1=O	92.9
C-C	COC(=O)C1C[CH]C(=O)CC1 + tert-butyl radical, C[C](C)C	75.9
C-C	COC(=O)C1CCC(=O)C([C](C)C)C1 + methyl radical, [CH3]	85.4
C-H	[CH2]OC(=O)C1CCC(=O)C(C(C)(C)C)C1 + hydrogen atom, [H]	99.5
C-H	COC(=O)[C]1CCC(=O)C(C(C)(C)C)C1 + hydrogen atom, [H]	91.8
C-H	COC(=O)C1[CH]CC(=O)C(C(C)(C)C)C1 + hydrogen atom, [H]	99.7
C-H	COC(=O)C1C[CH]C(=O)C(C(C)(C)C)C1 + hydrogen atom, [H]	92.9
C-H	COC(=O)C1CCC(=O)[C](C(C)(C)C)C1 + hydrogen atom, [H]	89.2
C-H	[CH2]C(C)(C)C1CC(C(=O)OC)CCC1=O + hydrogen atom, [H]	101.8
C-H	COC(=O)C1[CH]C(C(C)(C)C)C(=O)CC1 + hydrogen atom, [H]	98.7